Conformers of COC(=O)[C@]12CCCO[C@H]1C[C@H](COc1ccccc1)S2, computed (gas phase, atoms numbered as in the SMILES, hydrogens last, ±0.4 kJ/mol):

| conformer | shape | energy above the lowest (kJ/mol) |
| --- | --- | --- |
| 1 | C1-O2-C3-O4 4°; O2-C3-C5-C6 -49°; C11-C12-C13-O14 64°; C12-C13-O14-C15 79°; C13-O14-C15-C16 -178°; C3 on C5 equatorial; S21 on C5 axial; C11 on C10 equatorial | 0.00 |
| 2 | C1-O2-C3-O4 6°; O2-C3-C5-C6 -53°; C11-C12-C13-O14 -48°; C12-C13-O14-C15 -104°; C13-O14-C15-C16 -175°; C3 on C5 equatorial; S21 on C5 axial; C11 on C10 equatorial | 2.28 |
| 3 | C1-O2-C3-O4 4°; O2-C3-C5-C6 -48°; C11-C12-C13-O14 69°; C12-C13-O14-C15 -96°; C13-O14-C15-C16 175°; C3 on C5 equatorial; S21 on C5 axial; C11 on C10 equatorial | 6.36 |
| 4 | C1-O2-C3-O4 0°; O2-C3-C5-C6 43°; C11-C12-C13-O14 63°; C12-C13-O14-C15 -177°; C13-O14-C15-C16 0°; C3 on C5 equatorial; S21 on C5 axial; C11 on C10 equatorial | 6.57 |
| 5 | C1-O2-C3-O4 2°; O2-C3-C5-C6 -40°; C11-C12-C13-O14 65°; C12-C13-O14-C15 78°; C13-O14-C15-C16 -175°; C3 on C5 axial; S21 on C5 equatorial; C11 on C10 axial | 13.96 |